Computed electron affinities of radicals (isolated molecules, 298.15 K, machine-learned potential, ±0.4 kcal/mol)

| radical | anion | electron affinity (kcal/mol) |
| --- | --- | --- |
| BrCO[N]c1nnsn1 | BrCO[N-]c1nnsn1 | 63.5 |
| BrCC1=N[N]C=N1 | BrCc1nc[n-]n1 | 85.1 |
| BrCC1=NN=N[N]1 | BrCc1nnn[n-]1 | 99.6 |
| BrC1=C[N]C=C1 | Brc1cc[n-]c1 | 59.3 |